Computed conformers (gas phase, atoms numbered as in the SMILES, hydrogens last, machine-learned potential, ±0.1 kcal/mol)

**COc1ocnc1S(=O)(=O)Nc1nc(SC)cnc1F**

conformer: shape, ΔE (kcal/mol)
- 1: C1-O2-C3-O4 152°; N6-C7-S8-O9 154°; C7-S8-N11-C12 54°; S8-N11-C12-N13 12°; N13-C14-S15-C16 0°, 0.00
- 2: C1-O2-C3-O4 -17°; N6-C7-S8-O9 -47°; C7-S8-N11-C12 52°; S8-N11-C12-N13 18°; N13-C14-S15-C16 33°, 0.39
- 3: C1-O2-C3-O4 2°; N6-C7-S8-O9 -58°; C7-S8-N11-C12 62°; S8-N11-C12-N13 0°; N13-C14-S15-C16 -4°, 1.21
- 4: C1-O2-C3-O4 -11°; N6-C7-S8-O9 -47°; C7-S8-N11-C12 102°; S8-N11-C12-N13 128°; N13-C14-S15-C16 -3°, 3.40

**C/C=C(/C1CC1)P(C)C**

- 1: C2-C3-C4-C5 91°; C2-C3-P7-C8 111°, 0.00
- 2: C2-C3-C4-C5 98°; C2-C3-P7-C8 36°, 4.50

**C/C=C(\C1CC1)P(C)C**

- 1: C2-C3-C4-C5 59°; C2-C3-P7-C8 122°, 0.00
- 2: C2-C3-C4-C5 -112°; C2-C3-P7-C8 137°, 0.84
- 3: C2-C3-C4-C5 41°; C2-C3-P7-C8 -13°, 1.41
- 4: C2-C3-C4-C5 -40°; C2-C3-P7-C8 162°, 3.76
- 5: C2-C3-C4-C5 36°; C2-C3-P7-C8 51°, 5.34

**COC(=O)[C@@]1(N(C)OC(C)C)SCC[C@H]1COc1snnc1N**

- 1: C1-O2-C3-O4 -3°; O2-C3-C5-N6 20°; C3-C5-N6-C7 -175°; C5-N6-O8-C9 -131°; N6-O8-C9-C10 172°, 0.00
- 2: C1-O2-C3-O4 0°; O2-C3-C5-N6 5°; C3-C5-N6-C7 -174°; C5-N6-O8-C9 -134°; N6-O8-C9-C10 170°, 0.48
- 3: C1-O2-C3-O4 -3°; O2-C3-C5-N6 154°; C3-C5-N6-C7 59°; C5-N6-O8-C9 -147°; N6-O8-C9-C10 66°, 2.73
- 4: C1-O2-C3-O4 1°; O2-C3-C5-N6 -48°; C3-C5-N6-C7 -173°; C5-N6-O8-C9 128°; N6-O8-C9-C10 -168°, 2.84